**Spring of single atoms of Al, Al24, computed**

Start (Å):
Al 2.40 1.78 0.50
Al 0.82 2.85 0.77
Al -1.11 2.81 1.18
Al -2.59 1.64 1.56
Al -3.00 -0.33 2.01
Al -2.29 -2.03 2.55
Al -0.43 -3.04 2.83
Al 1.21 -2.77 3.27
Al 2.55 -1.35 3.73
Al 2.94 0.56 4.00
Al 2.14 2.28 4.36
Al 0.36 2.97 4.87
Al -1.55 2.52 5.21
Al -2.79 1.10 5.50
Al -2.87 -0.70 6.07
Al -1.79 -2.36 6.43
Al -0.08 -3.12 6.92
Al 1.80 -2.40 7.33
Al 2.86 -1.00 7.65
Al 2.81 1.11 8.19
Al 1.62 2.54 8.49
Al -0.30 2.91 8.89
Al -1.97 2.28 9.27
Al -3.06 0.58 9.81

Relaxed: Al24
Energy released: 65.4 eV, ±2%

Relaxed positions (Å):
Al (5.01, 3.39, 3.45); Al (2.87, 2.16, 2.61); Al (0.63, 1.05, 1.93); Al (-1.54, 1.36, 3.36); Al (-3.13, -0.60, 3.47); Al (-4.50, -2.75, 4.55); Al (-2.09, -3.12, 3.72); Al (-0.38, -1.17, 3.11); Al (1.91, -0.14, 4.00); Al (3.72, 1.79, 5.26); Al (2.75, 4.18, 4.51); Al (0.63, 2.29, 4.50); Al (-0.40, -0.08, 5.63); Al (-2.74, 1.31, 5.76); Al (-5.00, -0.37, 5.37); Al (-2.63, -1.51, 6.16); Al (-0.41, -2.89, 5.62); Al (1.81, -1.85, 6.12); Al (4.03, -0.71, 5.61); Al (1.88, 0.69, 6.79); Al (1.71, 3.35, 6.70); Al (-0.46, 2.12, 7.22); Al (-1.69, 0.04, 8.22); Al (-4.29, 0.28, 7.74)